Calculated bonds broken and formed (isolated molecules, 298.15 K, bond dissociation enthalpies in kcal/mol, ±0.6 kcal/mol)

O=C(O)c1ccncc1[N+](=O)[O-] + chlorine, ClCl → hydrogen chloride, Cl + O=C(O)c1c(Cl)cncc1[N+](=O)[O-]: ΔH -25.7 kcal/mol
  broken: H-C in O=C(O)c1ccncc1[N+](=O)[O-] 115.2, Cl-Cl in chlorine, ClCl 57.8
  formed: H-Cl in hydrogen chloride, Cl 103.0, C-Cl in O=C(O)c1c(Cl)cncc1[N+](=O)[O-] 95.7